Computed reaction enthalpies from bond strengths (gas phase, 298.15 K, bond dissociation enthalpies in kJ/mol, ±2 kJ/mol):

C#CCNS(=O)(=O)CS + hydrogen peroxide, OO -> hydroxyacetylene, C#CO + O=S(=O)(CS)NCO
Broken: C-C in C#CCNS(=O)(=O)CS 496.8, O-O in hydrogen peroxide, OO 209.5
Formed: C-O in hydroxyacetylene, C#CO 512.3, C-O in O=S(=O)(CS)NCO 396.9
ΔH = 706.3 - 909.2 = -202.9 kJ/mol

C#CCNS(=O)(=O)Cc1ccccc1 + hydrogen, [H][H] -> C#CCNS(C)(=O)=O + benzene, c1ccccc1
Broken: C-C in C#CCNS(=O)(=O)Cc1ccccc1 443.3, H-H in hydrogen, [H][H] 435.4
Formed: C-H in C#CCNS(C)(=O)=O 434.1, C-H in benzene, c1ccccc1 471.0
ΔH = 878.7 - 905.1 = -26.4 kJ/mol

C#CCS(=O)(=O)NC + hydrogen sulfide, S -> CNS(=O)(=O)CS + acetylene, C#C
Broken: C-C in C#CCS(=O)(=O)NC 525.0, S-H in hydrogen sulfide, S 380.5
Formed: C-S in CNS(=O)(=O)CS 322.5, C-H in acetylene, C#C 557.2
ΔH = 905.5 - 879.7 = 25.8 kJ/mol

C#CCS(=O)(=O)NCC(C)=O + chloromethane, CCl -> methane, C + C#CCS(=O)(=O)NC(Cl)C(C)=O
Broken: H-C in C#CCS(=O)(=O)NCC(C)=O 348.9, C-Cl in chloromethane, CCl 349.7
Formed: H-C in methane, C 438.0, C-Cl in C#CCS(=O)(=O)NC(Cl)C(C)=O 274.9
ΔH = 698.6 - 712.9 = -14.3 kJ/mol